## Computed geometry and vibrations (isolated molecules, Å, at the energy minimum)

### N[C@H]1C[C@H]2CCS[C@H]2[C@H]1/C=N\O/C=N\O, C9H15N3O2S

Harmonic vibrations (cm^-1): 22, 56, 61, 71, 95, 132, 154, 194, 220, 260, 299, 326, 357, 372, 384, 405, 441, 496, 550, 561, 597, 628, 668, 693, 710, 756, 784, 828, 851, 878, 889, 890, 912, 919, 933, 962, 969, 977, 1021, 1044, 1062, 1078, 1112, 1135, 1159, 1181, 1199, 1209, 1217, 1245, 1272, 1283, 1292, 1298, 1311, 1317, 1329, 1338, 1347, 1366, 1378, 1391, 1436, 1484, 1490, 1503, 1648, 1686, 1737, 3031, 3045, 3045, 3049, 3064, 3066, 3095, 3098, 3120, 3124, 3200, 3242, 3482, 3582, 3850
Zero-point energy: 155.8 kcal/mol
Entropy at 298.15 K (vibrations below 60 cm^-1 counted as 60): 507.8 J/(mol K)
Rotational constants (GHz): 0.886, 0.338, 0.306

30
N[C@H]1C[C@H]2CCS[C@H]2[C@H]1/C=N\O/C=N\O C9H15N3O2S
H 0.9046 -2.8580 -0.2845
C -1.8729 -1.8012 1.0929
C 0.6065 -2.1151 0.4552
H -1.0688 -1.8732 -0.9089
H -1.8573 2.1917 -4.4653
H 2.4526 -1.2551 2.3550
O -1.2804 2.0433 -3.7138
C 0.9429 0.1586 -0.2894
O 0.3442 2.2292 -1.8062
H -0.7528 -1.3674 2.9004
C 1.6363 -0.9606 0.5055
C 1.4999 1.5265 -0.0632
H 1.0444 -0.0668 -1.3556
C -1.5667 -0.9430 2.3112
H -1.1588 0.4900 -0.7459
H 2.1813 1.6974 0.7592
C 0.0719 3.3293 -2.5384
H -1.9207 -2.8602 1.3523
C -0.7717 -1.5190 0.0785
N -0.7342 3.3265 -3.5199
H -2.8385 -1.5071 0.6798
H 1.2230 -0.1709 2.3516
H 2.5555 -1.2571 -0.0005
H -2.4277 -0.8042 2.9602
H 0.5707 4.2439 -2.2602
S -1.0809 0.6765 1.6427
C -0.5563 0.0035 0.0158
N 2.0299 -0.4991 1.8334
N 1.2520 2.5648 -0.7625
H 0.5722 -2.6232 1.4205

### CC(=O)N1CCO[C@H](c2ccccc2)C1, C12H15NO2

Harmonic vibrations (cm^-1): 20, 37, 72, 77, 118, 184, 201, 243, 268, 290, 333, 361, 387, 409, 466, 501, 515, 568, 599, 604, 627, 654, 710, 752, 784, 850, 861, 891, 927, 931, 973, 990, 1008, 1015, 1018, 1031, 1049, 1056, 1086, 1089, 1104, 1140, 1159, 1174, 1196, 1224, 1243, 1270, 1287, 1305, 1321, 1333, 1354, 1378, 1385, 1394, 1410, 1419, 1472, 1480, 1487, 1490, 1498, 1503, 1505, 1535, 1634, 1656, 1725, 2979, 3003, 3005, 3018, 3052, 3120, 3123, 3142, 3147, 3168, 3172, 3183, 3193, 3204, 3210
Zero-point energy: 159.2 kcal/mol
Entropy at 298.15 K (vibrations below 60 cm^-1 counted as 60): 481.3 J/(mol K)
Rotational constants (GHz): 1.320, 0.324, 0.282

30
CC(=O)N1CCO[C@H](c2ccccc2)C1 C12H15NO2
C 0.1064 -1.5510 -0.5827
H -1.0685 -0.6686 0.9709
H -1.9978 -1.7577 -0.9466
C 0.8911 1.5882 2.1251
C -1.6555 3.2536 -0.1604
H -0.2295 0.0045 3.0445
C -0.8442 -2.9446 -2.3133
H 1.5261 -0.0949 3.3107
H 2.5353 -3.1540 -2.3220
C -0.0767 -0.5440 0.5154
H -2.1394 4.2114 -0.0061
O 0.9163 -0.7519 1.5040
H -1.0934 3.2803 -1.0929
C 0.7546 0.1532 2.5857
H -2.4138 2.4763 -0.2447
N -0.0573 1.8344 1.0534
C -1.0036 -2.0547 -1.2564
H 2.2423 -1.5757 -0.4375
C -0.7474 3.0138 1.0239
C 0.0204 0.8799 -0.0337
H -1.7126 -3.3343 -2.8252
C 1.5425 -2.8434 -2.0281
H 0.6790 2.2860 2.9301
H -0.7817 1.0452 -0.7464
O -0.6518 3.8346 1.9221
C 1.3828 -1.9514 -0.9737
H 0.5577 -4.0346 -3.5192
C 0.4310 -3.3396 -2.7015
H 0.9774 0.9770 -0.5598
H 1.9103 1.7619 1.7644

### N#Cc1ccc(CC(O)(O)CCO)cc1, C11H13NO3

Harmonic vibrations (cm^-1): 39, 45, 53, 79, 121, 147, 197, 207, 259, 279, 289, 309, 340, 388, 410, 416, 439, 444, 495, 519, 549, 558, 628, 649, 657, 715, 749, 801, 836, 856, 868, 884, 926, 957, 976, 991, 1011, 1039, 1043, 1092, 1104, 1133, 1181, 1186, 1200, 1220, 1238, 1261, 1274, 1313, 1319, 1332, 1354, 1374, 1395, 1445, 1454, 1466, 1484, 1488, 1526, 1548, 1611, 1660, 2280, 3038, 3058, 3062, 3095, 3112, 3118, 3185, 3200, 3209, 3214, 3709, 3805, 3863
Zero-point energy: 142.6 kcal/mol
Entropy at 298.15 K (vibrations below 60 cm^-1 counted as 60): 500.3 J/(mol K)
Rotational constants (GHz): 1.859, 0.250, 0.243

28
N#Cc1ccc(CC(O)(O)CCO)cc1 C11H13NO3
H 1.5483 -3.0806 1.7993
C -0.6372 5.0828 -0.3608
H 3.2365 -3.5653 0.3557
C -0.4314 1.5352 -1.4565
H -1.8050 1.1078 1.6062
C -0.3237 2.9166 -1.4655
N -0.5446 6.2374 -0.3623
C -0.9652 0.8667 -0.3523
C -0.7491 3.6530 -0.3573
H -0.0877 0.9629 -2.3058
H 1.9814 -1.5210 -0.6954
C -1.0462 -0.6320 -0.3228
H 0.0902 3.4312 -2.3203
C 0.1144 -2.7942 0.2335
H -1.6154 3.5748 1.6049
H 0.8224 0.1041 1.3485
C -1.3873 1.6156 0.7472
H -1.2860 -1.0182 -1.3133
O 0.6258 -0.8349 1.4224
H -0.0970 -3.1856 -0.7619
H -1.8285 -0.9448 0.3680
O 1.2394 -0.9117 -0.8094
C -1.2837 3.0000 0.7527
C 1.3294 -3.4859 0.8120
H 1.1368 -4.5569 0.8984
H -0.7390 -3.0163 0.8753
C 0.2672 -1.2802 0.1300
O 2.4348 -3.2605 -0.0707

### O=C(CC1CC1)Nc1cccc(C(F)(F)F)c1, C12H12F3NO

Harmonic vibrations (cm^-1): 8, 25, 49, 61, 66, 120, 130, 157, 211, 255, 265, 306, 328, 330, 364, 432, 453, 465, 526, 531, 586, 590, 634, 654, 662, 710, 712, 786, 794, 816, 821, 844, 890, 898, 910, 939, 944, 995, 1009, 1016, 1022, 1055, 1087, 1095, 1121, 1143, 1157, 1175, 1190, 1207, 1211, 1226, 1238, 1262, 1280, 1316, 1341, 1351, 1367, 1425, 1456, 1466, 1476, 1518, 1534, 1584, 1647, 1667, 1758, 3040, 3107, 3135, 3151, 3160, 3181, 3198, 3222, 3225, 3245, 3254, 3608
Zero-point energy: 140.4 kcal/mol
Entropy at 298.15 K (vibrations below 60 cm^-1 counted as 60): 527.5 J/(mol K)
Rotational constants (GHz): 0.799, 0.226, 0.183

29
O=C(CC1CC1)Nc1cccc(C(F)(F)F)c1 C12H12F3NO
C -1.2841 -0.8250 -1.9986
H 3.4963 3.1963 1.9508
C 1.2317 0.7935 -1.4945
H 3.2637 0.8224 -0.9193
H 4.4257 2.0284 0.9081
C -3.2792 -2.1257 1.5583
H 2.6805 2.3084 -1.6358
N 0.3854 0.2737 -0.5531
C -3.1004 -2.0344 -0.9410
C 2.2599 2.1009 0.4666
H -1.0317 -0.6881 1.3844
C -0.7723 -0.4924 -0.7423
C 2.4302 1.5306 -0.9159
H -3.9948 -2.6338 -1.0140
H -2.8306 -1.8470 -3.0551
H 1.4719 2.8359 0.5683
C -2.5786 -1.7000 0.3027
C -2.4414 -1.5911 -2.0802
H -0.7745 -0.4886 -2.8851
H 2.8231 0.2090 1.4993
C -1.4275 -0.9344 0.4075
O 1.0791 0.6701 -2.6938
H 1.8842 1.3679 2.5475
H 0.6437 0.4546 0.4027
C 3.4716 2.3221 1.3198
F -4.0350 -3.2104 1.3699
F -4.0883 -1.1626 2.0259
C 2.5054 1.2273 1.6755
F -2.4137 -2.4077 2.5413

### O=CC[C@H](F)Cc1cccs1, C8H9FOS

Harmonic vibrations (cm^-1): 32, 42, 94, 109, 146, 182, 267, 282, 349, 404, 481, 514, 575, 642, 681, 688, 712, 757, 772, 849, 867, 884, 910, 916, 954, 1024, 1063, 1076, 1098, 1145, 1189, 1215, 1237, 1296, 1325, 1353, 1383, 1400, 1415, 1428, 1461, 1473, 1484, 1578, 1776, 2942, 3040, 3059, 3076, 3090, 3119, 3203, 3224, 3254
Zero-point energy: 96.5 kcal/mol
Entropy at 298.15 K (vibrations below 60 cm^-1 counted as 60): 431.8 J/(mol K)
Rotational constants (GHz): 1.512, 0.725, 0.566

20
O=CC[C@H](F)Cc1cccs1 C8H9FOS
H 2.3812 0.0959 2.8933
O -1.6212 -2.4141 -0.3494
H -0.1027 -1.1370 -2.6944
H 0.1411 -3.0473 -1.0692
H -2.1997 -0.1187 -1.7803
C 1.7949 0.5646 2.1186
H 0.7691 -0.6436 -1.2600
C -0.0334 0.8820 0.7088
C -1.3418 0.6631 0.0189
H -1.9014 -0.0874 0.5754
H -0.0057 -0.7333 2.1291
C -0.5950 -2.2320 -0.9613
C 0.5094 0.1170 1.7057
C -0.2176 -0.9409 -1.6251
H 3.1272 2.2116 1.5270
S 1.0391 2.1542 0.2682
F -0.7968 1.2475 -2.2112
C 2.2058 1.6646 1.4228
H -1.9370 1.5770 0.0004
C -1.2155 0.1768 -1.4175

### C=CC[Si](C)(C)c1cc(S(N)(=O)=O)cs1, C9H15NO2S2Si

Harmonic vibrations (cm^-1): 9, 26, 37, 69, 77, 78, 112, 148, 152, 155, 166, 174, 194, 196, 221, 265, 294, 318, 343, 360, 399, 413, 460, 496, 524, 571, 583, 633, 643, 663, 678, 698, 716, 728, 776, 804, 827, 846, 854, 862, 867, 886, 918, 926, 949, 1020, 1028, 1053, 1096, 1113, 1187, 1192, 1209, 1222, 1290, 1295, 1327, 1353, 1409, 1436, 1453, 1458, 1460, 1466, 1467, 1472, 1544, 1591, 1683, 3021, 3028, 3030, 3074, 3111, 3112, 3117, 3119, 3140, 3150, 3213, 3235, 3258, 3535, 3650
Zero-point energy: 144.0 kcal/mol
Entropy at 298.15 K (vibrations below 60 cm^-1 counted as 60): 587.1 J/(mol K)
Rotational constants (GHz): 0.829, 0.225, 0.210

30
C=CC[Si](C)(C)c1cc(S(N)(=O)=O)cs1 C9H15NO2S2Si
C 1.5331 2.5231 0.5765
H 0.7984 3.2334 0.1960
H -3.4201 -0.5187 1.7541
H 1.5190 -1.2631 2.1520
H 2.5772 1.3222 -2.3374
C -2.5653 -0.3945 1.1111
S -1.2023 0.5178 1.5684
H 3.8879 0.5782 2.7572
H 0.8584 1.6733 -2.5322
H 2.7900 -0.2940 3.9617
H 2.5277 2.9355 0.3995
H -0.8430 -0.9064 -1.7090
C 1.5719 0.9752 -2.0937
H 2.5636 -1.2648 -0.1012
O -2.9133 -3.0268 -1.5229
H 3.6032 0.0902 0.3364
H -5.0576 -0.6067 -1.9227
C -1.1446 -0.5736 -0.7266
C 3.0460 -0.0788 2.9348
H -4.1382 -1.5148 -3.0002
C -2.3927 -0.9164 -0.1403
Si 1.3527 0.8633 -0.2468
S -3.5885 -1.9333 -0.9021
H 1.4330 0.0045 -2.5711
C 2.3556 -0.6109 1.9249
C -0.3692 0.2156 0.0875
N -4.1507 -0.9977 -2.1328
O -4.6367 -2.1318 0.0465
H 1.3978 2.4383 1.6557
C 2.6066 -0.3379 0.4769